**Computed effects of one substituent (isolated molecules, 298.15 K, ±0.02 eV)**

Bond dissociation enthalpy:

substituent: molecule | product | bond dissociation enthalpy (eV)
benzyl: COC(=O)CC(C)CCc1ccccc1 | COC(=O)[CH]C(C)CCc1ccccc1 + [H] | 4.022
hydroxymethyl: COC(=O)CC(C)CCO | COC(=O)[CH]C(C)CCO + [H] | 4.034
cyclopropyl: COC(=O)CC(C)CC1CC1 | COC(=O)[CH]C(C)CC1CC1 + [H] | 4.063
phenyl: COC(=O)CC(C)Cc1ccccc1 | COC(=O)[CH]C(C)Cc1ccccc1 + [H] | 4.091
H: COC(=O)CC(C)C | COC(=O)[CH]C(C)C + [H] | 4.097
mercapto: COC(=O)CC(C)CS | COC(=O)[CH]C(C)CS + [H] | 4.103
methylsulfonyl: COC(=O)CC(C)CS(C)(=O)=O | COC(=O)[CH]C(C)CS(C)(=O)=O + [H] | 4.104
ethynyl: C#CCC(C)CC(=O)OC | C#CCC(C)[CH]C(=O)OC + [H] | 4.126
nitro: COC(=O)CC(C)C[N+](=O)[O-] | COC(=O)[CH]C(C)C[N+](=O)[O-] + [H] | 4.129
amino: COC(=O)CC(C)CN | COC(=O)[CH]C(C)CN + [H] | 4.129
acetyl: COC(=O)CC(C)CC(C)=O | COC(=O)[CH]C(C)CC(C)=O + [H] | 4.139
cyano: COC(=O)CC(C)CC#N | COC(=O)[CH]C(C)CC#N + [H] | 4.142

substituent: molecule | product | bond dissociation enthalpy (eV)
hydroxymethyl: OCC(CCCl)Cc1ccccc1 | OCC(C[CH]Cl)Cc1ccccc1 + [H] | 4.213
cyclopropyl: ClCCC(Cc1ccccc1)C1CC1 | Cl[CH]CC(Cc1ccccc1)C1CC1 + [H] | 4.218
acetoxy: CC(=O)OC(CCCl)Cc1ccccc1 | CC(=O)OC(C[CH]Cl)Cc1ccccc1 + [H] | 4.241
carbamoyl: NC(=O)C(CCCl)Cc1ccccc1 | NC(=O)C(C[CH]Cl)Cc1ccccc1 + [H] | 4.247
acetamido: CC(=O)NC(CCCl)Cc1ccccc1 | CC(=O)NC(C[CH]Cl)Cc1ccccc1 + [H] | 4.248
methoxy: COC(CCCl)Cc1ccccc1 | COC(C[CH]Cl)Cc1ccccc1 + [H] | 4.258

Hydrolysis of the C(=O)-N bond with O:

substituent: molecule | product | reaction enthalpy (eV)
methoxy: COCNC(=O)C(N)C(=O)O | COCN + NC(C(=O)O)C(=O)O | 0.366
ethynyl: C#CCNC(=O)C(N)C(=O)O | C#CCN + NC(C(=O)O)C(=O)O | 0.372
carboxy: NC(C(=O)O)C(=O)NCC(=O)O | NC(C(=O)O)C(=O)O + NCC(=O)O | 0.379
mercapto: NC(C(=O)O)C(=O)NCS | NC(C(=O)O)C(=O)O + NCS | 0.396
formyl: NC(C(=O)O)C(=O)NCC=O | NC(C(=O)O)C(=O)O + NCC=O | 0.422
vinyl: C=CCNC(=O)C(N)C(=O)O | C=CCN + NC(C(=O)O)C(=O)O | 0.467
amino: NCNC(=O)C(N)C(=O)O | NC(C(=O)O)C(=O)O + NCN | 0.476
dimethylamino: CN(C)CNC(=O)C(N)C(=O)O | CN(C)CN + NC(C(=O)O)C(=O)O | 0.480
methyl: CCNC(=O)C(N)C(=O)O | CCN + NC(C(=O)O)C(=O)O | 0.504
aminomethyl: NCCNC(=O)C(N)C(=O)O | NC(C(=O)O)C(=O)O + NCCN | 0.518
isopropyl: CC(C)CNC(=O)C(N)C(=O)O | CC(C)CN + NC(C(=O)O)C(=O)O | 0.535
tert-butyl: CC(C)(C)CNC(=O)C(N)C(=O)O | CC(C)(C)CN + NC(C(=O)O)C(=O)O | 0.551